Calculated electron affinities of radicals (gas phase, 298.15 K, ±0.6 kcal/mol)

radical	anion	electron affinity (kcal/mol)
C1CCC23[N]CCC2SCCC3C1	C1CCC23[N-]CCC2SCCC3C1	23.8
O=C[CH]C#CCF	O=C[CH-]C#CCF	56.9
COC(=O)[C]1CCC(CN)C(OC)C1	COC(=O)[C-]1CCC(CN)C(OC)C1	39.5
COC(=O)C1CCC(C[NH])C(OC)C1	COC(=O)C1CCC(C[NH-])C(OC)C1	22.4
[O]P(=O)(O)OP(=O)(O)OCF	O=P([O-])(O)OP(=O)(O)OCF	125.4
[O]P(=O)(OCF)OP(=O)(O)O	O=P(O)(O)OP(=O)([O-])OCF	134.7
[CH2]C(=O)NC1CC(C(F)(F)F)CCC1=O	[CH2-]C(=O)NC1CC(C(F)(F)F)CCC1=O	42.1
CC(=O)[N]C1CC(C(F)(F)F)CCC1=O	CC(=O)[N-]C1CC(C(F)(F)F)CCC1=O	71.3
CC(=O)N[C]1CC(C(F)(F)F)CCC1=O	CC(=O)N[C-]1CC(C(F)(F)F)CCC1=O	45.9
CC(=O)NC1CC(C(F)(F)F)C[CH]C1=O	CC(=O)NC1CC(C(F)(F)F)C[CH-]C1=O	57.0
NC1SCCCC1[O]	NC1SCCCC1[O-]	54.6
COCC([O])C=CC(=O)C(C)(C)C	COCC([O-])C=CC(=O)C(C)(C)C	59.8
[CH2]C(=O)c1ncc(C(F)(F)F)nn1	[CH2-]C(=O)c1ncc(C(F)(F)F)nn1	59.6
[CH2]C(=O)c1ccc2cc(C(C)C)oc2c1	[CH2-]C(=O)c1ccc2cc(C(C)C)oc2c1	47.4